Conformers (calculated, gas phase, atoms numbered as in the SMILES, hydrogens last, ±0.004 eV)

**COc1ccc(OC)c(C(C)(C)C)c1**

conformer: shape | energy above the lowest (eV)
- 1: C1-O2-C3-C4 0°; C5-C6-O7-C8 0°; C6-C9-C10-C11 -180° | 0.000
- 2: C1-O2-C3-C4 -180°; C5-C6-O7-C8 1°; C6-C9-C10-C11 -61° | 0.019

**CP(C)C[C@](O)(C#N)c1ccc([N+](=O)[O-])cc1**

- 1: C1-P2-C4-C5 -160°; P2-C4-C5-O6 55°; C4-C5-O6-H26 -47°; C4-C5-C9-C10 -96°; C11-C12-N13-O14 179° | 0.000
- 2: C1-P2-C4-C5 -164°; P2-C4-C5-O6 -177°; C4-C5-O6-H26 -177°; C4-C5-C9-C10 98°; C11-C12-N13-O14 1° | 0.054
- 3: C1-P2-C4-C5 -98°; P2-C4-C5-O6 175°; C4-C5-O6-H26 178°; C4-C5-C9-C10 -75°; C11-C12-N13-O14 0° | 0.073

**Cc1ccc(C(=O)Cc2ccco2)cc1**

- 1: C4-C5-C6-O7 1°; C5-C6-C8-C9 -71°; C6-C8-C9-C10 -50° | 0.000
- 2: C4-C5-C6-O7 180°; C5-C6-C8-C9 70°; C6-C8-C9-C10 53° | 0.000
- 3: C4-C5-C6-O7 -179°; C5-C6-C8-C9 -70°; C6-C8-C9-C10 -48° | 0.000
- 4: C4-C5-C6-O7 -8°; C5-C6-C8-C9 -63°; C6-C8-C9-C10 132° | 0.025
- 5: C4-C5-C6-O7 177°; C5-C6-C8-C9 -177°; C6-C8-C9-C10 -5° | 0.040

**C=C[C@H]1COC(=O)[C@@H]1[Si](C)(C)C**

- 1: C1-C2-C3-C4 116°; C6-C8-Si9-C10 70° | 0.000
- 2: C1-C2-C3-C4 125°; C6-C8-Si9-C10 -60° | 0.009
- 3: C1-C2-C3-C4 -103°; C6-C8-Si9-C10 60° | 0.044
- 4: C1-C2-C3-C4 -119°; C6-C8-Si9-C10 71° | 0.050
- 5: C1-C2-C3-C4 -12°; C6-C8-Si9-C10 180° | 0.054

**CCOC(F)(F)[C@H]1Cc2ccccc2[C@H](SC)C1**

- 1: C1-C2-O3-C4 180°; C2-O3-C4-F5 57°; O3-C4-C7-C8 56°; C14-C15-S16-C17 170° | 0.000
- 2: C1-C2-O3-C4 105°; C2-O3-C4-F5 -53°; O3-C4-C7-C8 175°; C14-C15-S16-C17 173° | 0.034
- 3: C1-C2-O3-C4 177°; C2-O3-C4-F5 56°; O3-C4-C7-C8 -65°; C14-C15-S16-C17 -30° | 0.051
- 4: C1-C2-O3-C4 178°; C2-O3-C4-F5 -59°; O3-C4-C7-C8 175°; C14-C15-S16-C17 -30° | 0.058
- 5: C1-C2-O3-C4 107°; C2-O3-C4-F5 61°; O3-C4-C7-C8 -63°; C14-C15-S16-C17 -29° | 0.080

**CCOC(F)(F)[C@H]1Cc2ccccc2[C@@H](SC)C1**

- 1: C1-C2-O3-C4 170°; C2-O3-C4-F5 -60°; O3-C4-C7-C8 56°; C14-C15-S16-C17 55° | 0.000
- 2: C1-C2-O3-C4 -105°; C2-O3-C4-F5 -63°; O3-C4-C7-C8 177°; C14-C15-S16-C17 55° | 0.027
- 3: C1-C2-O3-C4 105°; C2-O3-C4-F5 -53°; O3-C4-C7-C8 57°; C14-C15-S16-C17 56° | 0.029
- 4: C1-C2-O3-C4 -174°; C2-O3-C4-F5 -56°; O3-C4-C7-C8 -62°; C14-C15-S16-C17 -171° | 0.035
- 5: C1-C2-O3-C4 -178°; C2-O3-C4-F5 -57°; O3-C4-C7-C8 58°; C14-C15-S16-C17 -170° | 0.044